**Calculated weakest bonds of unstable molecules (gas phase, 298.15 K, machine-learned potential, ±1.8 kJ/mol)**

| molecule | weakest bond | bond dissociation enthalpy (kJ/mol) |
| --- | --- | --- |
| CC=CCOO | O-O | 187.7 |